Calculated electron affinities of radicals (gas phase, 298.15 K, ±0.03 eV):

{"radical": "O=C1[CH]C(Cc2ccccc2)CCN1C1CC1", "anion": "O=C1[CH-]C(Cc2ccccc2)CCN1C1CC1", "electron_affinity_ev": 1.587}